Tautomers (computed, isolated molecules, 298.15 K, ±1.7 to 4 kJ/mol)

{"tautomer_a": "CC(=O)NC1CCOC(NNCCO)C1", "tautomer_b": "CC(O)=NC1CCOC(NNCCO)C1", "delta_h_a_to_b_kj_per_mol": 52.2, "delta_g_a_to_b_kj_per_mol": 56.8}
{"tautomer_a": "CC(=O)NC1CCOC(NNCCO)C1", "tautomer_b": "C=C(O)NC1CCOC(NNCCO)C1", "delta_h_a_to_b_kj_per_mol": 120.0, "delta_g_a_to_b_kj_per_mol": 123.0}
{"tautomer_a": "CC(=O)NC1CCOO1", "tautomer_b": "CC(O)=NC1CCOO1", "delta_h_a_to_b_kj_per_mol": 41.5, "delta_g_a_to_b_kj_per_mol": 47.1}
{"tautomer_a": "CC(=O)NC1CCOO1", "tautomer_b": "C=C(O)NC1CCOO1", "delta_h_a_to_b_kj_per_mol": 105.1, "delta_g_a_to_b_kj_per_mol": 113.0}
{"tautomer_a": "CC(=O)NC1CCSC1", "tautomer_b": "C=C(O)NC1CCSC1", "delta_h_a_to_b_kj_per_mol": 103.8, "delta_g_a_to_b_kj_per_mol": 107.3}
{"tautomer_a": "CC(=O)NC1CCSC1", "tautomer_b": "CC(O)=NC1CCSC1", "delta_h_a_to_b_kj_per_mol": 57.3, "delta_g_a_to_b_kj_per_mol": 57.5}
{"tautomer_a": "CC(=O)NC1CCc2nocc2CC1[N+](=O)[O-]", "tautomer_b": "C=C(O)NC1CCc2nocc2CC1[N+](=O)[O-]", "delta_h_a_to_b_kj_per_mol": 109.9, "delta_g_a_to_b_kj_per_mol": 110.7}
{"tautomer_a": "CC(=O)NC1CCc2nocc2CC1[N+](=O)[O-]", "tautomer_b": "CC(O)=NC1CCc2nocc2CC1[N+](=O)[O-]", "delta_h_a_to_b_kj_per_mol": 52.7, "delta_g_a_to_b_kj_per_mol": 56.6}
{"tautomer_a": "CC(=O)NC1CCc2nocc2CC1[N+](=O)[O-]", "tautomer_b": "C=C(O)NC1CCc2nocc2CC1=[N+]([O-])O", "delta_h_a_to_b_kj_per_mol": 157.9, "delta_g_a_to_b_kj_per_mol": 160.7}
{"tautomer_a": "CC(=O)NC1CN(C)OC1(Cl)NC(C)=O", "tautomer_b": "CC(O)=NC1CN(C)OC1(Cl)N=C(C)O", "delta_h_a_to_b_kj_per_mol": 82.3, "delta_g_a_to_b_kj_per_mol": 89.4}
{"tautomer_a": "CC(=O)NC1CN(C)OC1(Cl)NC(C)=O", "tautomer_b": "C=C(O)NC1CN(C)OC1(Cl)NC(C)=O", "delta_h_a_to_b_kj_per_mol": 102.4, "delta_g_a_to_b_kj_per_mol": 107.8}
{"tautomer_a": "CC(=O)NC1CN(C)OC1(Cl)NC(C)=O", "tautomer_b": "CC(=O)NC1CN(C)OC1(Cl)N=C(C)O", "delta_h_a_to_b_kj_per_mol": 34.0, "delta_g_a_to_b_kj_per_mol": 35.5}
{"tautomer_a": "CC(=O)NC1CN(C)OC1(Cl)NC(C)=O", "tautomer_b": "C=C(O)NC1CN(C)OC1(Cl)N=C(C)O", "delta_h_a_to_b_kj_per_mol": 144.5, "delta_g_a_to_b_kj_per_mol": 151.9}
{"tautomer_a": "CC(=O)NC1CNC(P(C)C)CC1S(=O)(=O)C(F)(F)c1nnno1", "tautomer_b": "C=C(O)NC1CNC(P(C)C)CC1S(=O)(=O)C(F)(F)c1nnno1", "delta_h_a_to_b_kj_per_mol": 98.0, "delta_g_a_to_b_kj_per_mol": 100.7}
{"tautomer_a": "CC(=O)NC1CNC(P(C)C)CC1S(=O)(=O)C(F)(F)c1nnno1", "tautomer_b": "CC(O)=NC1CNC(P(C)C)CC1S(=O)(=O)C(F)(F)c1nnno1", "delta_h_a_to_b_kj_per_mol": 53.2, "delta_g_a_to_b_kj_per_mol": 49.7}